## Conformers of C1C[C@H]2[C@H]3CNCN[C@H]3CCN[C@@H]2C1 (computed, isolated molecules, atoms numbered as in the SMILES, hydrogens last, ±0.4 kJ/mol)

conformer,shape,energy above the lowest (kJ/mol)
1,C3 on C4 equatorial; C10 on C9 axial,0.0
2,differs in other angles,19.1
3,C3 on C4 axial; C10 on C9 equatorial,22.5
4,differs in other angles,24.9
5,differs in other angles,27.5